# Conformers of C=CC(=C)CO/C=C/SC (calculated, gas phase, atoms numbered as in the SMILES, hydrogens last, ±0.1 kcal/mol)

conformer	shape	ΔE (kcal/mol)
1	C1-C2-C3-C4 -179°; C2-C3-C5-O6 176°; C3-C5-O6-C7 -82°; C5-O6-C7-C8 6°; C7-C8-S9-C10 -116°	0.00
2	C1-C2-C3-C4 179°; C2-C3-C5-O6 -68°; C3-C5-O6-C7 180°; C5-O6-C7-C8 1°; C7-C8-S9-C10 116°	0.12
3	C1-C2-C3-C4 178°; C2-C3-C5-O6 -177°; C3-C5-O6-C7 78°; C5-O6-C7-C8 -171°; C7-C8-S9-C10 -117°	1.03
4	C1-C2-C3-C4 -180°; C2-C3-C5-O6 180°; C3-C5-O6-C7 180°; C5-O6-C7-C8 0°; C7-C8-S9-C10 -179°	2.49